# Computed reaction enthalpies from bond strengths (isolated molecules, 298.15 K, bond dissociation enthalpies in kJ/mol, from a machine-learned potential, ±2 kJ/mol)

N#CCC1CSCS1 + ammonia, N -> N#CN + CC1CSCS1: ΔH 43 kJ/mol
  broken: C-C in N#CCC1CSCS1 503, N-H in ammonia, N 449
  formed: C-N in N#CN 489, C-H in CC1CSCS1 420

CN1CC(C(=O)O)CC1=O + methane, C -> CC1CC(=O)N(C)C1 + formic acid, O=CO: ΔH 32 kJ/mol
  broken: C-C in CN1CC(C(=O)O)CC1=O 374, C-H in methane, C 438
  formed: C-C in CC1CC(=O)N(C)C1 368, C-H in formic acid, O=CO 412